**Isomers (computed, gas phase, 298.15 K, ±0.2 kcal/mol)**

C6H9Br:

isomer	enthalpy above the lowest of these (kcal/mol)
Br[C@@H]1[C@H]2CCC[C@@H]12	0.0
C=C(C)/C(C)=C/Br	1.8
C=C(/C=C/Br)CC	4.7
C=CC/C=C(/C)Br	6.2
C=C[C@@H]1CC[C@H]1Br	10.5
C=C(C)[C@@H]1C[C@H]1Br	13.2
C#CCC(C)(C)Br	14.2
C/C=C/[C@@H]1C[C@H]1Br	14.5
C=CC[C@@H]1C[C@H]1Br	16.7
C#CC(C)(C)CBr	17.2
C#C[C@@H](C)CCBr	18.1
CC(C)C#CCBr	18.4

C6H11NO2:

isomer	enthalpy above the lowest of these (kcal/mol)
CCO/C=C\NC(C)=O	0.0
CCO/C=C/NC(C)=O	2.7

C5H4F3N3O:

isomer	enthalpy above the lowest of these (kcal/mol)
O/N=C/c1n[nH]cc1C(F)(F)F	0.0
O/N=C\c1n[nH]cc1C(F)(F)F	1.9